## Isomers, calculated (isolated molecules, 298.15 K, ±0.2 kcal/mol)

### C9H15N

| isomer | relative enthalpy (kcal/mol) |
| --- | --- |
| C(=N\CC1CC1)/C1CCC1 | 0.0 |
| C(=N/CC1CC1)/C1CCC1 | 3.2 |

### C7H10F2O

| isomer | relative enthalpy (kcal/mol) |
| --- | --- |
| C=CC/C=C/OCC(F)F | 0.0 |
| C=CC/C=C\OCC(F)F | 0.9 |

### C11H8ClF3O

| isomer | relative enthalpy (kcal/mol) |
| --- | --- |
| FC(F)(F)O/C=C\C=C\c1ccc(Cl)cc1 | 0.0 |
| FC(F)(F)O/C=C/C=C/c1ccc(Cl)cc1 | 0.6 |
| FC(F)(F)O/C=C\C=C/c1ccc(Cl)cc1 | 2.3 |
| FC(F)(F)O/C=C/C=C\c1ccc(Cl)cc1 | 2.7 |

### C13H17NO4

| isomer | relative enthalpy (kcal/mol) |
| --- | --- |
| CO/C(Cc1ccc(OC)cc1)=N/COC(C)=O | 0.0 |
| CO/C(Cc1ccc(OC)cc1)=N\COC(C)=O | 3.1 |

### C13H15F3

| isomer | relative enthalpy (kcal/mol) |
| --- | --- |
| CC(C)(C)c1cccc(/C=C/C(F)(F)F)c1 | 0.0 |
| CC(C)(C)c1cccc(/C=C\C(F)(F)F)c1 | 3.8 |

### C7H12N2O3

| isomer | relative enthalpy (kcal/mol) |
| --- | --- |
| O=C(O)[C@H]1CC[C@@]2(NO)C[C@H]2N1 | 0.0 |
| O=C(O)[C@H]1CC[C@]2(NO)C[C@@H]2N1 | 0.4 |
| O=C(O)[C@H]1CC[C@@]2(NO)C[C@@H]2N1 | 32.8 |
| O=C(O)[C@H]1CC[C@]2(NO)C[C@H]2N1 | 37.0 |